Computed conformers (isolated molecules, atoms numbered as in the SMILES, hydrogens last, ±0.4 kJ/mol)

C[C@@H](CC(=O)Nc1ncncn1)c1ccnc(C(F)(F)F)c1

| conformer | shape | ΔE (kJ/mol) |
| --- | --- | --- |
| 1 | C1-C2-C3-C4 -178°; C2-C3-C4-O5 68°; C3-C4-N6-C7 -3°; C4-N6-C7-N8 -8°; C1-C2-C13-C14 127° | 0.00 |
| 2 | C1-C2-C3-C4 -169°; C2-C3-C4-O5 12°; C3-C4-N6-C7 -3°; C4-N6-C7-N8 177°; C1-C2-C13-C14 121° | 1.89 |
| 3 | C1-C2-C3-C4 -168°; C2-C3-C4-O5 9°; C3-C4-N6-C7 -2°; C4-N6-C7-N8 -179°; C1-C2-C13-C14 120° | 1.92 |
| 4 | C1-C2-C3-C4 -68°; C2-C3-C4-O5 98°; C3-C4-N6-C7 -4°; C4-N6-C7-N8 7°; C1-C2-C13-C14 -50° | 3.69 |
| 5 | C1-C2-C3-C4 -62°; C2-C3-C4-O5 101°; C3-C4-N6-C7 -7°; C4-N6-C7-N8 -175°; C1-C2-C13-C14 130° | 5.67 |

CO[C@@H]1CCN(Cl)C(=O)C1

| conformer | shape | ΔE (kJ/mol) |
| --- | --- | --- |
| 1 | C1-O2-C3-C4 -173° | 0.00 |
| 2 | C1-O2-C3-C4 -168° | 3.73 |
| 3 | C1-O2-C3-C4 64° | 13.81 |
| 4 | C1-O2-C3-C4 -174° | 16.69 |
| 5 | C1-O2-C3-C4 -71° | 17.23 |

N#C[C@@](O)(CC1CCC1)C(N)=O

| conformer | shape | ΔE (kJ/mol) |
| --- | --- | --- |
| 1 | C2-C3-O4-H13 -126°; C2-C3-C5-C6 177°; C3-C5-C6-C7 -79°; C2-C3-C10-N11 -49°; C3-C10-N11-H23 176°; hydrogen bond O4-H···O12 1.94 Å | 0.00 |
| 2 | C2-C3-O4-H13 -127°; C2-C3-C5-C6 173°; C3-C5-C6-C7 174°; C2-C3-C10-N11 -49°; C3-C10-N11-H23 176°; hydrogen bond O4-H···O12 1.95 Å | 1.02 |
| 3 | C2-C3-O4-H13 -131°; C2-C3-C5-C6 -64°; C3-C5-C6-C7 -179°; C2-C3-C10-N11 -45°; C3-C10-N11-H23 177°; hydrogen bond O4-H···O12 1.95 Å | 1.26 |
| 4 | C2-C3-O4-H13 -145°; C2-C3-C5-C6 61°; C3-C5-C6-C7 -176°; C2-C3-C10-N11 -30°; C3-C10-N11-H23 178°; hydrogen bond O4-H···O12 2.04 Å | 3.76 |
| 5 | C2-C3-O4-H13 -126°; C2-C3-C5-C6 174°; C3-C5-C6-C7 180°; C2-C3-C10-N11 -50°; C3-C10-N11-H23 176°; hydrogen bond O4-H···O12 1.94 Å | 7.06 |

O=CC(=O)C(=O)S

| conformer | shape | ΔE (kJ/mol) |
| --- | --- | --- |
| 1 | O1-C2-C3-O4 135°; C2-C3-C5-O6 -25°; C3-C5-S7-H9 3° | 0.00 |
| 2 | O1-C2-C3-O4 -12°; C2-C3-C5-O6 -3°; C3-C5-S7-H9 1° | 0.29 |
| 3 | O1-C2-C3-O4 -143°; C2-C3-C5-O6 30°; C3-C5-S7-H9 179° | 1.55 |

9
O=CC(=O)C(=O)S conformer 1, 0.00 kJ/mol
O 0.9939 1.9476 -0.7154
C 1.1877 1.1373 0.1500
C 0.3934 -0.1636 0.2039
O 0.9670 -1.2021 0.4155
C -1.1203 -0.0685 -0.0416
O -1.6931 0.9660 0.1793
S -1.9222 -1.5407 -0.5724
H 2.0056 1.2113 0.8828
H -0.8119 -2.2873 -0.5020

9
O=CC(=O)C(=O)S conformer 2, 0.29 kJ/mol
O -1.5500 1.3630 1.6706
C -0.7460 1.2622 0.7838
C -0.2214 -0.1320 0.3886
O -0.4346 -1.0987 1.0694
C 0.5798 -0.1954 -0.9227
O 0.7032 0.8020 -1.5916
S 1.2588 -1.7538 -1.3548
H -0.3488 2.1188 0.2283
H 0.7589 -2.3661 -0.2715

9
O=CC(=O)C(=O)S conformer 3, 1.55 kJ/mol
O 0.6467 0.8882 2.0121
C -0.1291 1.2922 1.1881
C -0.2216 0.6616 -0.1956
O -0.4260 1.3516 -1.1624
C -0.0225 -0.8504 -0.3103
O -0.3238 -1.5855 0.5910
S 0.5921 -1.3289 -1.8974
H -0.7494 2.1915 1.3222
H 0.6336 -2.6204 -1.5477